Bond dissociation enthalpies of NC(=O)C(C=O)CCF, computed (isolated molecules, 298.15 K, ±2 kJ/mol):

| bond | radicals formed | bond dissociation enthalpy (kJ/mol) |
| --- | --- | --- |
| C-C | NC(=O)[CH]CCF + formyl radical ([CH]=O) | 325.8 |
| C-C | N[C]=O + O=C[CH]CCF | 327.2 |
| C-C | NC(=O)[CH]C=O + [CH2]CF | 337.4 |
| C-H | NC(=O)[C](C=O)CCF + hydrogen atom ([H]) | 358.7 |
| C-H | NC(=O)C([C]=O)CCF + hydrogen atom ([H]) | 378.1 |
| C-C | [CH2]C(C=O)C(N)=O + [CH2]F | 390.9 |
| C-H | NC(=O)C(C=O)C[CH]F + hydrogen atom ([H]) | 419.9 |
| C-H | NC(=O)C([CH]CF)C=O + hydrogen atom ([H]) | 421.8 |
| C-N | amino radical ([NH2]) + O=[C]C(C=O)CCF | 422.6 |
| C-F | [CH2]CC(C=O)C(N)=O + fluorine atom ([F]) | 475.7 |
| N-H | [NH]C(=O)C(C=O)CCF + hydrogen atom ([H]) | 478.6 |